Proton affinities, calculated (isolated molecules, 298.15 K, ±0.02 eV)

NC(=O)C1(Cl)CCCC1

ion formed,atom,proton affinity (eV)
NC(=[OH+])C1(Cl)CCCC1,O,8.994

C=Cc1cnc[nH]1

ion formed,atom,proton affinity (eV)
C=Cc1c[nH+]c[nH]1,N,9.856

c1ccc(COc2ccccc2)cc1

ion formed,atom,proton affinity (eV)
c1ccc(C[OH+]c2ccccc2)cc1,O,8.505

CC(=O)Nc1cccc(CCO)c1

ion formed,atom,proton affinity (eV)
CC(=[OH+])Nc1cccc(CCO)c1,O,9.307